**Computed conformers (gas phase, atoms numbered as in the SMILES, hydrogens last, ±0.004 eV)**

CCCO/C=C/P(C)C

conformer	shape	relative energy (eV)
1	C1-C2-C3-O4 64°; C2-C3-O4-C5 -178°; C3-O4-C5-C6 0°; C5-C6-P7-C8 -129°	0.000
2	C1-C2-C3-O4 180°; C2-C3-O4-C5 -179°; C3-O4-C5-C6 0°; C5-C6-P7-C8 -129°	0.006
3	C1-C2-C3-O4 -59°; C2-C3-O4-C5 -81°; C3-O4-C5-C6 -1°; C5-C6-P7-C8 -131°	0.051
4	C1-C2-C3-O4 179°; C2-C3-O4-C5 77°; C3-O4-C5-C6 -171°; C5-C6-P7-C8 129°	0.095

CCCO/C=C\P(C)C

conformer	shape	relative energy (eV)
1	C1-C2-C3-O4 -58°; C2-C3-O4-C5 -73°; C3-O4-C5-C6 153°; C5-C6-P7-C8 69°	0.000
2	C1-C2-C3-O4 62°; C2-C3-O4-C5 -178°; C3-O4-C5-C6 169°; C5-C6-P7-C8 68°	0.013
3	C1-C2-C3-O4 64°; C2-C3-O4-C5 -175°; C3-O4-C5-C6 -164°; C5-C6-P7-C8 -170°	0.015
4	C1-C2-C3-O4 -58°; C2-C3-O4-C5 -76°; C3-O4-C5-C6 175°; C5-C6-P7-C8 -162°	0.022
5	C1-C2-C3-O4 178°; C2-C3-O4-C5 80°; C3-O4-C5-C6 -168°; C5-C6-P7-C8 165°	0.038

CCCO/C=C\SC

conformer	shape	relative energy (eV)
1	C1-C2-C3-O4 -56°; C2-C3-O4-C5 -70°; C3-O4-C5-C6 152°; C5-C6-S7-C8 -168°	0.000
2	C1-C2-C3-O4 -64°; C2-C3-O4-C5 174°; C3-O4-C5-C6 164°; C5-C6-S7-C8 -172°	0.011
3	C1-C2-C3-O4 57°; C2-C3-O4-C5 73°; C3-O4-C5-C6 -153°; C5-C6-S7-C8 -53°	0.012
4	C1-C2-C3-O4 179°; C2-C3-O4-C5 177°; C3-O4-C5-C6 161°; C5-C6-S7-C8 -163°	0.023
5	C1-C2-C3-O4 -179°; C2-C3-O4-C5 -77°; C3-O4-C5-C6 161°; C5-C6-S7-C8 -167°	0.026

CCCO/C=C/c1ccc(C)cc1

conformer	shape	relative energy (eV)
1	C1-C2-C3-O4 64°; C2-C3-O4-C5 -178°; C3-O4-C5-C6 -1°; C5-C6-C7-C8 -22°	0.000
2	C1-C2-C3-O4 63°; C2-C3-O4-C5 180°; C3-O4-C5-C6 1°; C5-C6-C7-C8 -158°	0.001
3	C1-C2-C3-O4 -176°; C2-C3-O4-C5 178°; C3-O4-C5-C6 2°; C5-C6-C7-C8 -155°	0.008
4	C1-C2-C3-O4 -179°; C2-C3-O4-C5 -82°; C3-O4-C5-C6 3°; C5-C6-C7-C8 -150°	0.062
5	C1-C2-C3-O4 64°; C2-C3-O4-C5 -173°; C3-O4-C5-C6 -160°; C5-C6-C7-C8 -159°	0.076

CCCO/C=C/c1ccc(OC)cc1

conformer	shape	relative energy (eV)
1	C1-C2-C3-O4 -64°; C2-C3-O4-C5 178°; C3-O4-C5-C6 1°; C5-C6-C7-C8 -160°; C9-C10-O11-C12 0°	0.000
2	C1-C2-C3-O4 64°; C2-C3-O4-C5 -177°; C3-O4-C5-C6 -1°; C5-C6-C7-C8 -28°; C9-C10-O11-C12 1°	0.004
3	C1-C2-C3-O4 -180°; C2-C3-O4-C5 -179°; C3-O4-C5-C6 -1°; C5-C6-C7-C8 -20°; C9-C10-O11-C12 -179°	0.006
4	C1-C2-C3-O4 -179°; C2-C3-O4-C5 -82°; C3-O4-C5-C6 1°; C5-C6-C7-C8 -159°; C9-C10-O11-C12 0°	0.059
5	C1-C2-C3-O4 180°; C2-C3-O4-C5 -82°; C3-O4-C5-C6 1°; C5-C6-C7-C8 28°; C9-C10-O11-C12 -1°	0.062

CCO/C=C/B(O)O

conformer	shape	relative energy (eV)
1	C1-C2-O3-C4 180°; C2-O3-C4-C5 0°; C4-C5-B6-O7 180°; C5-B6-O7-H16 0°; C5-B6-O8-H17 180°	0.000
2	C1-C2-O3-C4 -180°; C2-O3-C4-C5 0°; C4-C5-B6-O7 -179°; C5-B6-O7-H16 180°; C5-B6-O8-H17 0°	0.040
3	C1-C2-O3-C4 -81°; C2-O3-C4-C5 0°; C4-C5-B6-O7 -180°; C5-B6-O7-H16 0°; C5-B6-O8-H17 -180°	0.054